Calculated geometry (gas phase, Å, at the energy minimum)

CC(C)(C)[C@@H](c1c[nH]cn1)S(N)(=O)=O, C8H15N3O2S

Rotational constants (GHz): 0.838, 0.598, 0.445

29
CC(C)(C)[C@@H](c1c[nH]cn1)S(N)(=O)=O C8H15N3O2S
H -0.624 -2.642 -1.642
H 1.986 1.031 0.069
C 1.728 0.736 1.086
H -0.102 2.664 1.717
H 1.643 -0.163 -2.004
C -1.293 0.759 -2.977
H 0.504 0.761 -4.089
H -1.455 -0.568 0.554
H 2.257 -0.185 1.320
C 0.218 0.587 1.258
H 2.081 1.518 1.759
N 0.030 0.582 -3.223
H -1.596 -3.109 -0.349
H 0.236 0.985 3.368
N -1.605 0.419 -1.750
C -0.094 0.188 2.701
N -0.655 -2.981 -0.691
O 1.583 -2.075 -0.236
H -1.166 0.050 2.846
H -1.976 1.130 -3.721
S 0.273 -2.100 0.332
C -0.411 -0.433 0.262
H -0.206 2.312 -0.011
C -0.422 0.009 -1.168
H 0.405 -0.733 2.988
C -0.450 1.938 0.983
H -1.536 1.865 1.059
O 0.043 -2.643 1.631
C 0.603 0.097 -2.073

CC(C)(C)[C@@H](c1cnsc1C(=O)O)[C@@H](N)C(=O)O, C11H16N2O4S

Rotational constants (GHz): 0.512, 0.318, 0.281

34
CC(C)(C)[C@@H](c1cnsc1C(=O)O)[C@@H](N)C(=O)O C11H16N2O4S
C -0.180 1.568 1.826
H -0.521 2.389 1.203
H -1.042 0.996 2.172
C 2.083 1.485 0.793
H 0.304 1.986 2.710
H 1.554 -0.068 2.995
H 1.479 1.117 -1.622
O -1.180 -4.197 0.302
H -0.671 1.220 -3.456
C -1.421 -1.901 0.004
C -0.419 1.973 -1.793
C -1.091 -0.560 -0.081
N -3.421 -0.464 0.110
H -0.552 -4.924 0.200
O -0.563 2.843 -0.975
O -0.975 2.033 -3.000
C 0.459 0.737 -1.568
S -3.114 -2.067 0.172
C -0.533 -3.074 -0.065
H 0.961 -0.857 -0.349
H -2.333 1.284 -0.059
C -2.291 0.206 -0.017
H 2.820 0.889 0.251
N 0.277 -0.179 -2.702
C 1.198 -0.470 2.046
H 0.334 -1.102 2.258
H -0.416 -0.884 -2.474
H 2.544 1.808 1.727
H 1.135 -0.672 -2.906
H 1.847 2.376 0.212
H 1.983 -1.097 1.622
C 0.825 0.675 1.099
C 0.302 0.001 -0.214
O 0.619 -3.071 -0.420

CC(C)(C)[C@@]1(B(O)O)C[C@@H](C#N)[C@@H]2NCCC[C@H]21, C13H23BN2O2

Rotational constants (GHz): 0.514, 0.375, 0.306

41
CC(C)(C)[C@@]1(B(O)O)C[C@@H](C#N)[C@@H]2NCCC[C@H]21 C13H23BN2O2
C -3.358 -0.600 -0.861
C 3.109 0.200 -0.210
C -0.835 2.155 -0.305
H -3.276 1.392 -1.302
C -1.028 3.173 -1.334
H 1.166 1.867 -1.007
H 2.015 1.311 3.493
B 1.055 0.353 2.052
H -4.447 -0.592 -0.854
C 0.644 1.812 -0.055
H 3.441 0.324 0.820
H -1.307 0.271 1.331
H -1.324 2.500 0.609
H 1.277 0.292 -2.279
H -3.189 -2.548 0.024
C -2.827 -1.537 0.214
N -2.885 0.763 -0.610
C -1.438 0.805 -0.670
O 1.831 1.363 2.553
H 1.117 2.531 0.609
N -1.190 3.952 -2.174
H -3.033 -0.967 -1.847
H 1.027 -2.486 0.313
O 0.554 -0.648 2.842
C 1.392 -0.664 -1.769
H 2.303 -1.848 1.339
H 0.792 -0.600 3.769
H 2.685 -2.435 -0.275
C 0.678 0.348 0.508
H 3.851 -0.406 -0.732
H 3.099 1.184 -0.677
H -1.057 0.503 -1.658
H -0.910 -1.978 -0.653
C -0.830 -0.084 0.407
C -1.297 -1.527 0.262
H -0.946 -2.127 1.101
C 1.744 -0.499 -0.286
C 1.939 -1.897 0.313
H -3.223 -1.218 1.180
H 0.480 -1.238 -1.915
H 2.202 -1.200 -2.268

CC(C)(C)[C@@]1(B(O)O)CCC[C@@H]1CO, C10H21BO3

Rotational constants (GHz): 0.778, 0.641, 0.607

35
CC(C)(C)[C@@]1(B(O)O)CCC[C@@H]1CO C10H21BO3
C -0.268 2.648 0.169
C 0.088 -2.321 -0.508
H 1.542 -1.262 1.754
C -1.108 1.415 -0.207
H 1.063 2.587 1.929
H -2.406 -2.175 -1.283
H -1.593 -0.924 -2.213
C 0.619 0.600 1.148
H -2.140 -0.642 1.529
H -2.117 -2.351 1.109
H -0.488 1.211 -2.635
C 0.927 2.089 0.970
O 2.083 -0.188 -1.490
O 0.397 0.846 -2.670
H -0.852 3.362 0.746
H -2.776 -0.482 -0.972
H 2.923 -0.191 0.137
H 1.940 0.133 2.738
C -0.117 0.225 -0.180
H 0.074 3.168 -0.726
C -0.859 -1.163 -0.169
H -1.640 1.546 -1.152
C -1.498 -1.456 1.191
H 1.861 2.202 0.419
C -1.973 -1.175 -1.221
O 3.040 -0.002 1.075
C 1.794 -0.198 1.709
H -0.437 -3.269 -0.376
B 0.806 0.311 -1.482
H 0.424 -2.273 -1.544
H -0.750 -1.642 1.961
H -0.152 0.525 1.923
H 2.500 -0.067 -2.347
H -1.881 1.248 0.546
H 0.973 -2.335 0.124

CC(C)(C)[C@@]1(B(O)O)CCC[C@H]1CO, C10H21BO3

Rotational constants (GHz): 0.765, 0.615, 0.549

35
CC(C)(C)[C@@]1(B(O)O)CCC[C@H]1CO C10H21BO3
O 0.173 -1.082 -2.591
B 0.591 0.041 -1.935
C -1.251 2.051 -0.888
C -1.323 1.073 1.383
H 2.380 1.007 -0.367
H -2.297 -1.058 0.085
C -1.069 0.749 -0.092
H -2.336 1.464 1.493
H 0.457 -0.946 2.433
H -0.956 -2.253 1.024
C 1.806 0.582 1.658
H -0.636 1.830 1.758
C 1.277 -0.859 1.720
H -3.135 0.349 -0.539
H 1.660 -1.511 -0.266
O 0.515 -3.564 0.677
H 1.198 2.146 0.243
H 0.386 -1.034 -3.527
C 1.476 1.092 0.242
H 2.037 -1.570 2.036
H 2.880 0.625 1.836
H -2.220 2.490 -0.649
H 1.337 1.201 2.421
C -2.187 -0.192 -0.561
C 0.372 0.174 -0.363
H -1.243 0.188 2.012
O 1.222 0.980 -2.708
C -0.167 -2.375 0.284
H -2.024 -0.544 -1.579
H 1.140 -3.783 -0.017
H -1.231 1.870 -1.964
H 1.502 1.749 -2.212
C 0.779 -1.184 0.306
H -0.490 2.796 -0.655
H -0.622 -2.502 -0.697

CC(C)(C)[C@@]1(B(O)O)CCC[C@@H]2Cc3ncsc3C[C@@H](C#N)[C@@H]21, C17H25BN2O2S

Rotational constants (GHz): 0.377, 0.199, 0.185

48
CC(C)(C)[C@@]1(B(O)O)CCC[C@@H]2Cc3ncsc3C[C@@H](C#N)[C@@H]21 C17H25BN2O2S
H -1.112 3.160 1.488
C 1.296 1.146 2.785
H 2.382 -2.917 0.089
C 2.856 0.276 -0.548
C 2.308 0.650 1.792
H 0.179 -0.224 1.102
B 1.202 -1.794 -1.025
H 0.546 3.247 0.957
H -1.840 1.177 -2.382
H -0.537 1.889 -3.294
C 0.051 -0.688 -0.975
C -1.482 -1.842 0.784
C -0.543 1.554 0.160
C -2.591 -0.866 -1.197
C -0.052 1.565 4.753
C 0.194 1.939 2.595
H -0.465 -3.527 -1.026
H -1.750 -0.958 1.364
H 1.061 0.294 -2.598
H -0.325 -0.611 -3.113
H 2.399 -2.821 -2.210
C -0.229 2.553 1.293
C -0.771 1.368 -2.363
H 2.477 -0.417 1.953
H 0.568 2.669 -1.298
C 1.833 0.835 0.336
H -2.790 0.101 -0.741
H -0.473 1.609 5.745
C 0.027 0.061 -2.328
H -1.567 1.207 0.306
N -0.565 2.169 3.723
H -3.422 -1.524 -0.938
C 0.365 0.313 0.176
C -0.448 2.274 -1.183
H -0.589 -2.287 1.220
H -1.109 3.144 -1.178
H -2.180 -3.376 -1.365
O 1.638 -2.240 -2.236
H -2.300 -2.556 0.888
N 3.705 -0.134 -1.219
H 3.265 1.156 1.931
C -1.221 -2.865 -1.450
O 1.674 -2.276 0.173
S 1.377 0.669 4.436
C -1.294 -1.521 -0.704
H -1.000 -2.730 -2.508
H -2.596 -0.748 -2.279
H 1.850 1.901 0.108